# Calculated reaction enthalpies from bond strengths (gas phase, 298.15 K, bond dissociation enthalpies in kcal/mol, from a machine-learned potential, ±0.5 kcal/mol)

O=C(O)CCCCCC(=O)O + O → O=C(O)CCCCCO + O=CO: ΔH 18.8 kcal/mol
  broken: C-C in O=C(O)CCCCCC(=O)O 92.8, O-H in O 118.6
  formed: C-O in O=C(O)CCCCCO 94.2, C-H in O=CO 98.4

O=C(O)CCCCCF + CCl → COC(=O)CCCCCF + Cl: ΔH 2.1 kcal/mol
  broken: O-H in O=C(O)CCCCCF 108.6, C-Cl in CCl 83.6
  formed: O-C in COC(=O)CCCCCF 87.1, H-Cl in Cl 103.0

O=CCCCCCS + BrBr → SCCBr + O=CCCCBr: ΔH -8.5 kcal/mol
  broken: C-C in O=CCCCCCS 87.9, Br-Br in BrBr 46.0
  formed: C-Br in SCCBr 70.4, C-Br in O=CCCCBr 72.0

OCCCCCCC(F)(F)F + ClCl → FC(F)(F)CCl + OCCCCCCl: ΔH -16.8 kcal/mol
  broken: C-C in OCCCCCCC(F)(F)F 93.3, Cl-Cl in ClCl 57.8
  formed: C-Cl in FC(F)(F)CCl 82.6, C-Cl in OCCCCCCl 85.3

SCCCCCBr + BrBr → SCBr + BrCCCCBr: ΔH -5.0 kcal/mol
  broken: C-C in SCCCCCBr 83.0, Br-Br in BrBr 46.0
  formed: C-Br in SCBr 62.3, C-Br in BrCCCCBr 71.7